## Conformers (computed, isolated molecules, atoms numbered as in the SMILES, hydrogens last, ±0.4 kJ/mol)

### O=C[C@@H]1C[C@@]2(Br)[C@@H]1[C@@H]2C(F)(F)F

conformer: shape | relative energy (kJ/mol)
1: O1-C2-C3-C4 3°; C7-C8-C9-F10 -149° | 0.00
2: O1-C2-C3-C4 114°; C7-C8-C9-F10 -149° | 4.70

### O=C[C@@H]1C[C@]2(C(F)F)NCC[C@@H]2S1

1: O1-C2-C3-C4 -5°; C4-C5-C6-F7 55°; hydrogen bond N9-H···O1 2.19 Å | 0.00
2: O1-C2-C3-C4 -60°; C4-C5-C6-F7 -65° | 6.84
3: O1-C2-C3-C4 -61°; C4-C5-C6-F7 54° | 8.53
4: O1-C2-C3-C4 -126°; C4-C5-C6-F7 177° | 12.21

### O=C[C@@H]1C[C@]2(C(F)F)NCC[C@H]2S1

1: O1-C2-C3-C4 10°; C4-C5-C6-F7 -69° | 0.00
2: O1-C2-C3-C4 -125°; C4-C5-C6-F7 -67° | 1.36
3: O1-C2-C3-C4 9°; C4-C5-C6-F7 26° | 6.25
4: O1-C2-C3-C4 -124°; C4-C5-C6-F7 -59° | 12.55
5: O1-C2-C3-C4 12°; C4-C5-C6-F7 49° | 15.07

### O=C[C@@H]1C[C@@]2([N+](=O)[O-])[C@@H](Cl)CCC[C@@]12S

1: O1-C2-C3-C4 -139°; C4-C5-N6-O7 12°; C13-C14-S15-H27 -60° | 0.00
2: O1-C2-C3-C4 156°; C4-C5-N6-O7 161°; C13-C14-S15-H27 169° | 0.73
3: O1-C2-C3-C4 -3°; C4-C5-N6-O7 -174°; C13-C14-S15-H27 169° | 2.22
4: O1-C2-C3-C4 -146°; C4-C5-N6-O7 177°; C13-C14-S15-H27 -172° | 4.34
5: O1-C2-C3-C4 -161°; C4-C5-N6-O7 179°; C13-C14-S15-H27 -68° | 9.11

### O=C[C@@H]1C[C@@]2([N+](=O)[O-])[C@H](Cl)CCC[C@@]12S

1: O1-C2-C3-C4 -141°; C4-C5-N6-O7 -161°; C13-C14-S15-H27 -61° | 0.00
2: O1-C2-C3-C4 -11°; C4-C5-N6-O7 -160°; C13-C14-S15-H27 -59° | 0.68
3: O1-C2-C3-C4 -4°; C4-C5-N6-O7 -170°; C13-C14-S15-H27 172° | 2.20
4: O1-C2-C3-C4 -5°; C4-C5-N6-O7 178°; C13-C14-S15-H27 -174° | 9.08
5: O1-C2-C3-C4 -10°; C4-C5-N6-O7 18°; C13-C14-S15-H27 -62° | 10.52

### O=C[C@@H]1C[C@@]2([N+](=O)[O-])[C@H](Cl)CCC[C@]12S

1: O1-C2-C3-C4 134°; C4-C5-N6-O7 5°; C13-C14-S15-H27 45° | 0.00
2: O1-C2-C3-C4 -24°; C4-C5-N6-O7 54°; C13-C14-S15-H27 -165°; C4 on C5 equatorial; N6 on C5 axial; Cl10 on C9 equatorial; S15 on C14 axial; C3 on C14 equatorial | 5.02
3: O1-C2-C3-C4 169°; C4-C5-N6-O7 -141°; C13-C14-S15-H27 -73°; C4 on C5 equatorial; N6 on C5 axial; Cl10 on C9 equatorial; S15 on C14 axial; C3 on C14 equatorial | 6.03